Enthalpies of isomers, computed (gas phase, 298.15 K):

C13H12O2 (±0.2 kcal/mol):

isomer                     ΔH relative to the lowest isomer listed (kcal/mol)
OC/C=C/c1cccc(-c2ccco2)c1  0.0
OC/C=C\c1cccc(-c2ccco2)c1  1.8

C10H13FN2O (±0.2 kcal/mol):

isomer                   ΔH relative to the lowest isomer listed (kcal/mol)
CO/C(Cc1ccc(F)cc1)=N/CN  0.0
CO/C(Cc1ccc(F)cc1)=N\CN  3.9

C10H12F2N2OS (±0.7 kcal/mol):

isomer                               ΔH relative to the lowest isomer listed (kcal/mol)
O/N=C/c1ccc(N(CS)CC(F)F)cc1          35.4
O=C(c1ccns1)[C@@H]1NCCC[C@@H]1C(F)F  0.0

C14H24N2O2 (±0.3 kcal/mol):

isomer                                      ΔH relative to the lowest isomer listed (kcal/mol)
O=C(N[C@@H]1CC[C@@H]2OCCC[C@H]2C1)N1CCCC1   0.8
O=C(N[C@@H]1CC[C@H]2OCCC[C@@H]2C1)N1CCCC1   0.0
O=C(N[C@@H]1CC[C@H]2OCCC[C@H]2C1)N1CCCC1    7.3
O=C(N[C@@H]1CC[C@@H]2OCCC[C@@H]2C1)N1CCCC1  0.8

C14H11NO2 (±0.3 kcal/mol):

isomer                               ΔH relative to the lowest isomer listed (kcal/mol)
O=[N+]([O-])c1ccc(/C=C/c2ccccc2)cc1  0.0
O=[N+]([O-])c1ccc(/C=C\c2ccccc2)cc1  3.0

C5H7NO2S (±0.19 kcal/mol):

isomer                     ΔH relative to the lowest isomer listed (kcal/mol)
CS[C@@H]1NC(=O)[C@@H]1C=O  2.2
CS[C@@H]1NC(=O)[C@H]1C=O   0.0

C7H10O (±0.18 kcal/mol):

isomer                  ΔH relative to the lowest isomer listed (kcal/mol)
C=CC[C@@H]1C[C@@H]1C=O  0.8
C=CC[C@@H]1C[C@H]1C=O   0.0

C14H16O2 (±0.3 kcal/mol):

isomer                              ΔH relative to the lowest isomer listed (kcal/mol)
COc1ccc([C@@H]2C=CCC[C@@H]2C=O)cc1  1.4
COc1ccc([C@@H]2C=CCC[C@H]2C=O)cc1   0.0